Reaction enthalpies from bond strengths (calculated, isolated molecules, 298.15 K, bond dissociation enthalpies in kcal/mol, from a machine-learned potential, ±0.5 kcal/mol)

CS(=O)(=O)C(Br)CC(F)F + bromine, BrBr -> FC(F)Br + CS(=O)(=O)C(Br)CBr
Broken: C-C in CS(=O)(=O)C(Br)CC(F)F 93.0, Br-Br in bromine, BrBr 46.0
Formed: C-Br in FC(F)Br 70.0, C-Br in CS(=O)(=O)C(Br)CBr 67.1
ΔH = 139.0 - 137.1 = 1.9 kcal/mol